Calculated deprotonation enthalpies (gas phase, 298.15 K, machine-learned potential, ±0.5 kcal/mol)

CC(C)(C)C1CCN(F)C(=O)C1

ion formed: atom, deprotonation enthalpy (kcal/mol)
CC(C)(C)C1[CH-]C(=O)N(F)CC1: C, 362.6

N#Cc1ccc(C(F)(F)F)[nH]1

N#Cc1ccc(C(F)(F)F)[n-]1: N, 324.2